Computed positions (Å), relaxed molecules. Atoms in the order of the SMILES, hydrogens last

N[C@](O)(CC(=O)O)[N+](=O)[O-]

N1: at (-0.263, -2.061, 0.513)
C2: at (-0.171, -0.826, -0.171)
O3: at (0.192, -1.070, -1.457)
C4: at (0.736, 0.138, 0.582)
C5: at (0.909, 1.449, -0.132)
O6: at (0.654, 1.640, -1.298)
O7: at (1.406, 2.396, 0.669)
N8: at (-1.607, -0.131, -0.184)
O9: at (-2.070, 0.121, 0.922)
O10: at (-2.146, 0.086, -1.247)
H11: at (-0.748, -2.737, -0.063)
H12: at (-0.741, -1.954, 1.396)
H13: at (0.260, -0.214, -1.905)
H14: at (0.365, 0.313, 1.588)
H15: at (1.713, -0.341, 0.656)
H16: at (1.511, 3.192, 0.132)

Bonds of each atom but hydrogen, with their lengths:
N1: C2 1.415, H11 1.012, H12 1.010
C2: N1 1.415, O3 1.358, C4 1.523, N8 1.595
O3: C2 1.358, H13 0.969
C4: C2 1.523, C5 1.503, H14 1.086, H15 1.091
C5: C4 1.503, O6 1.209, O7 1.336
O6: C5 1.209
O7: C5 1.336, H16 0.966
N8: C2 1.595, O9 1.225, O10 1.211
O9: N8 1.225
O10: N8 1.211

Angles: N1–C2–O3 109°, N1–C2–C4 111°, N1–C2–N8 109°, O3–C2–C4 115°, O3–C2–N8 108°, C4–C2–N8 105°, C2–C4–C5 113°, C4–C5–O6 125°, C4–C5–O7 112°, O6–C5–O7 123°, C2–N8–O9 115°, C2–N8–O10 119°, O9–N8–O10 126°

CO/C=C/OCC(N)=O

C1: at (1.143, 2.936, 1.422)
O2: at (1.914, 1.966, 0.746)
C3: at (1.230, 0.890, 0.271)
C4: at (-0.088, 0.686, 0.388)
O5: at (-0.768, -0.400, -0.096)
C6: at (0.008, -1.373, -0.759)
C7: at (-0.865, -2.516, -1.236)
N8: at (-2.177, -2.411, -0.940)
O9: at (-0.367, -3.446, -1.840)
H10: at (1.832, 3.716, 1.727)
H11: at (0.662, 2.507, 2.304)
H12: at (0.380, 3.358, 0.764)
H13: at (1.892, 0.201, -0.226)
H14: at (-0.756, 1.370, 0.883)
H15: at (0.509, -0.947, -1.632)
H16: at (0.768, -1.788, -0.092)
H17: at (-2.796, -3.140, -1.239)
H18: at (-2.520, -1.609, -0.447)

Bonds of each atom but hydrogen, with their lengths:
C1: O2 1.411, H10 1.085, H11 1.092, H12 1.092
O2: C1 1.411, C3 1.361
C3: O2 1.361, C4 1.339, H13 1.077
C4: C3 1.339, O5 1.370, H14 1.077
O5: C4 1.370, C6 1.410
C6: O5 1.410, C7 1.515, H15 1.093, H16 1.093
C7: C6 1.515, N8 1.349, O9 1.216
N8: C7 1.349, H17 1.002, H18 1.002
O9: C7 1.216

Angles: C1–O2–C3 116°, O2–C3–C4 126°, C3–C4–O5 125°, C4–O5–C6 116°, O5–C6–C7 111°, C6–C7–N8 116°, C6–C7–O9 120°, N8–C7–O9 125°

C3=C4 E: O2 and O5 on opposite sides